Acidities, computed (isolated molecules, 298.15 K, ±0.02 eV)

CC(=O)CCC(N)CCl

| ion formed | atom | deprotonation enthalpy (eV) |
| --- | --- | --- |
| CC(=O)[CH-]CC(N)CCl | C | 15.417 |
| [CH2-]C(=O)CCC(N)CCl | C | 15.563 |
| CC(=O)CCC([NH-])CCl | N | 16.284 |

NC(=O)C1CCN(Cl)C1

| ion formed | atom | deprotonation enthalpy (eV) |
| --- | --- | --- |
| [NH-]C(=O)C1CCN(Cl)C1 | N | 15.328 |
| NC(=O)[C-]1CCN(Cl)C1 | C | 15.904 |